Calculated positions (Å), a relaxed molecule. Atoms in the order of the SMILES, hydrogens last

{"atoms": ["C", "C", "C", "C", "C", "C", "C", "C", "C", "C", "C", "N", "O", "O", "C", "C", "H", "H", "H", "H", "H", "H", "H", "H", "H", "H", "H", "H", "H"],
 "positions": [[-3.58, 2.19, -0.95], [-3.23, 2.77, 0.2], [-2.91, 2.06, 1.49], [-3.25, 0.6, 1.48], [-2.42, -0.4, 1.15], [-1.05, -0.24, 0.71], [-0.27, -1.28, 0.39], [1.12, -1.21, -0.07], [1.83, -2.41, -0.24], [3.14, -2.42, -0.68], [3.75, -1.2, -0.96], [5.13, -1.19, -1.43], [5.64, -0.11, -1.68], [5.7, -2.27, -1.55], [3.08, 0.01, -0.81], [1.77, -0.01, -0.36], [-3.66, 1.11, -1.03], [-3.78, 2.78, -1.83], [-3.15, 3.85, 0.24], [-1.85, 2.21, 1.71], [-3.46, 2.55, 2.29], [-4.27, 0.35, 1.75], [-2.79, -1.42, 1.19], [-0.67, 0.77, 0.63], [-0.68, -2.28, 0.49], [1.33, -3.35, -0.03], [3.69, -3.33, -0.82], [3.59, 0.93, -1.04], [1.25, 0.93, -0.26]]}

Bonds of each atom but hydrogen, with their lengths:
C1: C2 1.33, H17 1.09, H18 1.08
C2: C1 1.33, C3 1.51, H19 1.08
C3: C2 1.51, C4 1.50, H20 1.09, H21 1.09
C4: C3 1.50, C5 1.34, H22 1.08
C5: C4 1.34, C6 1.45, H23 1.09
C6: C5 1.45, C7 1.34, H24 1.08
C7: C6 1.34, C8 1.47, H25 1.09
C8: C7 1.47, C9 1.40, C16 1.40
C9: C8 1.40, C10 1.38, H26 1.09
C10: C9 1.38, C11 1.39, H27 1.07
C11: C10 1.39, N12 1.46, C15 1.39
N12: C11 1.46, O13 1.22, O14 1.23
O13: N12 1.22
O14: N12 1.23
C15: C11 1.39, C16 1.39, H28 1.08
C16: C8 1.40, C15 1.39, H29 1.08

Double bonds: C1=C2, C4=C5, C6=C7, N12=O13
Aromatic bonds: C8:C9, C8:C16, C9:C10, C10:C11, C11:C15, C15:C16

SMILES: C=CC/C=C\C=C\c1ccc([N+](=O)[O-])cc1